Bond strengths (calculated, isolated molecules, 298.15 K, some bonds left out, ±2 kJ/mol):

CC1NC1C(N)=O:

| bond | radicals formed | bond dissociation enthalpy (kJ/mol) |
| --- | --- | --- |
| C-C | CC1[CH]N1 + N[C]=O | 403 |
| N-H | CC1[N]C1C(N)=O + hydrogen atom ([H]) | 406 |
| C-C | methyl radical ([CH3]) + NC(=O)C1[CH]N1 | 409 |
| C-H | [CH2]C1NC1C(N)=O + hydrogen atom ([H]) | 414 |
| C-N | CC1NC1[C]=O + amino radical ([NH2]) | 421 |
| C-H | C[C]1NC1C(N)=O + hydrogen atom ([H]) | 432 |
| C-H | CC1N[C]1C(N)=O + hydrogen atom ([H]) | 434 |
| N-H | CC1NC1C([NH])=O + hydrogen atom ([H]) | 472 |

COC(C)(C#N)OC:

| bond | radicals formed | bond dissociation enthalpy (kJ/mol) |
| --- | --- | --- |
| C-O | methoxy radical (C[O]) + CO[C](C)C#N | 320 |
| C-C | CO[C](C#N)OC + methyl radical ([CH3]) | 344 |
| C-O | methyl radical ([CH3]) + COC(C)([O])C#N | 361 |
| C-H | [CH2]OC(C)(C#N)OC + hydrogen atom ([H]) | 407 |
| C-H | [CH2]C(C#N)(OC)OC + hydrogen atom ([H]) | 435 |
| C-C | CO[C](C)OC + [C]#N | 470 |

NCCC(F)C1CCC1:

| bond | radicals formed | bond dissociation enthalpy (kJ/mol) |
| --- | --- | --- |
| C-C | [CH2]N + [CH2]C(F)C1CCC1 | 350 |
| C-N | amino radical ([NH2]) + [CH2]CC(F)C1CCC1 | 359 |
| C-C | [CH2]CN + F[CH]C1CCC1 | 381 |
| C-H | N[CH]CC(F)C1CCC1 + hydrogen atom ([H]) | 381 |
| C-C | NCC[CH]F + [CH]1CCC1 | 388 |
| C-H | NCC[C](F)C1CCC1 + hydrogen atom ([H]) | 408 |
| C-H | NCCC(F)[C]1CCC1 + hydrogen atom ([H]) | 415 |
| N-H | [NH]CCC(F)C1CCC1 + hydrogen atom ([H]) | 418 |
| C-H | NC[CH]C(F)C1CCC1 + hydrogen atom ([H]) | 419 |
| C-H | NCCC(F)C1C[CH]C1 + hydrogen atom ([H]) | 419 |
| C-H | NCCC(F)C1[CH]CC1 + hydrogen atom ([H]) | 420 |
| C-F | NCC[CH]C1CCC1 + fluorine atom ([F]) | 481 |

CC1CCCC(C#N)N1:

| bond | radicals formed | bond dissociation enthalpy (kJ/mol) |
| --- | --- | --- |
| C-H | CC1CCC[C](C#N)N1 + hydrogen atom ([H]) | 348 |
| C-C | methyl radical ([CH3]) + N#CC1CCC[CH]N1 | 358 |
| C-H | C[C]1CCCC(C#N)N1 + hydrogen atom ([H]) | 388 |
| N-H | CC1CCCC(C#N)[N]1 + hydrogen atom ([H]) | 410 |
| C-H | CC1C[CH]CC(C#N)N1 + hydrogen atom ([H]) | 417 |
| C-H | CC1[CH]CCC(C#N)N1 + hydrogen atom ([H]) | 422 |
| C-H | CC1CC[CH]C(C#N)N1 + hydrogen atom ([H]) | 425 |
| C-H | [CH2]C1CCCC(C#N)N1 + hydrogen atom ([H]) | 429 |
| C-C | CC1CCC[CH]N1 + [C]#N | 473 |

CC(CCC=O)C(=O)O:

| bond | radicals formed | bond dissociation enthalpy (kJ/mol) |
| --- | --- | --- |
| C-C | C[CH]C(=O)O + [CH2]CC=O | 343 |
| C-C | methyl radical ([CH3]) + O=CCC[CH]C(=O)O | 346 |
| C-C | [CH2]C(C)C(=O)O + [CH2]C=O | 349 |
| C-C | [CH2]CC(C)C(=O)O + formyl radical ([CH]=O) | 352 |
| C-H | CC(CC[C]=O)C(=O)O + hydrogen atom ([H]) | 374 |
| C-H | CC(C[CH]C=O)C(=O)O + hydrogen atom ([H]) | 378 |
| C-H | C[C](CCC=O)C(=O)O + hydrogen atom ([H]) | 382 |
| C-C | C[CH]CCC=O + O=[C]O | 382 |
| C-H | CC([CH]CC=O)C(=O)O + hydrogen atom ([H]) | 416 |
| C-H | [CH2]C(CCC=O)C(=O)O + hydrogen atom ([H]) | 428 |
| C-O | CC([C]=O)CCC=O + hydroxyl radical ([OH]) | 455 |
| O-H | CC(CCC=O)C([O])=O + hydrogen atom ([H]) | 456 |

CCC(=O)N(C)C:

| bond | radicals formed | bond dissociation enthalpy (kJ/mol) |
| --- | --- | --- |
| C-C | ethyl radical ([CH2]C) + CN(C)[C]=O | 354 |
| C-C | methyl radical ([CH3]) + [CH2]C(=O)N(C)C | 364 |
| C-N | CCC(=O)[N]C + methyl radical ([CH3]) | 369 |
| C-N | CC[C]=O + C[N]C | 376 |
| C-H | [CH2]N(C)C(=O)CC + hydrogen atom ([H]) | 383 |
| C-H | C[CH]C(=O)N(C)C + hydrogen atom ([H]) | 395 |
| C-H | [CH2]CC(=O)N(C)C + hydrogen atom ([H]) | 426 |

COC(=O)CC(N)CN:

| bond | radicals formed | bond dissociation enthalpy (kJ/mol) |
| --- | --- | --- |
| C-C | COC(=O)C[CH]N + [CH2]N | 320 |
| C-C | [CH2]C(=O)OC + N[CH]CN | 333 |
| C-N | [CH2]C(N)CC(=O)OC + amino radical ([NH2]) | 364 |
| C-O | methyl radical ([CH3]) + NCC(N)CC([O])=O | 369 |
| C-N | COC(=O)C[CH]CN + amino radical ([NH2]) | 371 |
| C-H | COC(=O)C[C](N)CN + hydrogen atom ([H]) | 377 |
| C-H | COC(=O)CC(N)[CH]N + hydrogen atom ([H]) | 382 |
| C-C | CO[C]=O + [CH2]C(N)CN | 398 |
| C-H | COC(=O)[CH]C(N)CN + hydrogen atom ([H]) | 399 |
| N-H | COC(=O)CC(N)C[NH] + hydrogen atom ([H]) | 418 |
| C-H | [CH2]OC(=O)CC(N)CN + hydrogen atom ([H]) | 421 |
| N-H | COC(=O)CC([NH])CN + hydrogen atom ([H]) | 422 |
| C-O | methoxy radical (C[O]) + NCC(N)C[C]=O | 423 |

CCC(=N)C(=O)OC:

| bond | radicals formed | bond dissociation enthalpy (kJ/mol) |
| --- | --- | --- |
| C-C | methyl radical ([CH3]) + [CH2]C(=N)C(=O)OC | 334 |
| C-H | C[CH]C(=N)C(=O)OC + hydrogen atom ([H]) | 366 |
| C-C | CC[C]=N + CO[C]=O | 375 |
| C-C | ethyl radical ([CH2]C) + COC(=O)[C]=N | 383 |
| N-H | CCC(=[N])C(=O)OC + hydrogen atom ([H]) | 390 |
| C-H | [CH2]OC(=O)C(=N)CC + hydrogen atom ([H]) | 417 |
| C-O | CCC(=N)[C]=O + methoxy radical (C[O]) | 422 |
| C-H | [CH2]CC(=N)C(=O)OC + hydrogen atom ([H]) | 426 |